Conformers of Cc1ncnc(S[C@@H]2CO[C@@H]3C[C@H]([P@@](C)CCO)NCC[C@H]32)c1O, computed (gas phase, atoms numbered as in the SMILES, hydrogens last, from a machine-learned potential, ±0.1 kcal/mol):

conformer: shape | relative energy (kcal/mol)
- 1: N5-C6-S7-C8 15°; C6-S7-C8-C9 -78°; C12-C13-P14-C15 66°; C13-P14-C16-C17 111°; P14-C16-C17-O18 -56°; hydrogen bond N19-H···O18 2.12 Å | 0.00
- 2: N5-C6-S7-C8 36°; C6-S7-C8-C9 -159°; C12-C13-P14-C15 49°; C13-P14-C16-C17 57°; P14-C16-C17-O18 46°; hydrogen bond N19-H···O18 2.14 Å | 1.79
- 3: N5-C6-S7-C8 -6°; C6-S7-C8-C9 -69°; C12-C13-P14-C15 180°; C13-P14-C16-C17 94°; P14-C16-C17-O18 62° | 1.84
- 4: N5-C6-S7-C8 35°; C6-S7-C8-C9 -153°; C12-C13-P14-C15 66°; C13-P14-C16-C17 157°; P14-C16-C17-O18 55° | 2.08
- 5: N5-C6-S7-C8 -21°; C6-S7-C8-C9 -134°; C12-C13-P14-C15 177°; C13-P14-C16-C17 175°; P14-C16-C17-O18 180° | 3.18